## Enthalpies of homolysis of ONC1CCCCC1, calculated (isolated molecules, 298.15 K, machine-learned potential, ±0.5 kcal/mol)

| bond | radicals formed | enthalpy of homolysis (kcal/mol) |
| --- | --- | --- |
| N-O | [OH] + [NH]C1CCCCC1 | 63.8 |
| C-N | [NH]O + [CH]1CCCCC1 | 71.2 |
| O-H | [O]NC1CCCCC1 + [H] | 75.1 |
| N-H | O[N]C1CCCCC1 + [H] | 81.4 |
| C-H | ON[C]1CCCCC1 + [H] | 94.1 |
| C-H | ONC1[CH]CCCC1 + [H] | 100.0 |
| C-H | ONC1C[CH]CCC1 + [H] | 99.0 |
| C-H | ONC1CC[CH]CC1 + [H] | 99.2 |